# Interaction energies (calculated, gas phase, molecules kept rigid in the shapes that they have in contact, zero with the same shapes far apart, machine-learned potential, ±0.004 eV)

## C=C[C@@H](C)F and Clc1ccccc1, H···Cl

distance (Å): energy (eV)
2.59: -0.090
2.79: -0.152
2.99: -0.167
3.19: -0.159
3.39: -0.142
3.69: -0.114
3.99: -0.089
4.49: -0.059
4.99: -0.039
5.99: -0.019
6.99: -0.011
8.99: -0.004

## C#COC and COC, C···C

3.04: -0.095
3.24: -0.164
3.44: -0.180
3.64: -0.170
3.84: -0.150
4.14: -0.117
4.44: -0.088
4.94: -0.055
5.44: -0.034
6.44: -0.015
7.44: -0.008
9.44: -0.003

## C#C[C@@H](C)O and CCO, H···O

1.49: -0.121
1.69: -0.328
1.89: -0.373
2.09: -0.349
2.29: -0.301
2.59: -0.224
2.89: -0.160
3.39: -0.088
3.89: -0.049
4.89: -0.016
5.89: -0.006
7.89: -0.001

## C#CCCl and c1ccoc1, Cl···C

3.38: -0.070
3.58: -0.140
3.78: -0.156
3.98: -0.147
4.18: -0.129
4.48: -0.099
4.78: -0.074
5.28: -0.045
5.78: -0.027
6.78: -0.011
7.78: -0.006
9.78: -0.002